Reaction enthalpies from bond strengths (calculated, isolated molecules, 298.15 K, bond dissociation enthalpies in kJ/mol, from a machine-learned potential, ±3 kJ/mol):

COC(=O)C1CCCCC1CN + O (water) → NCC1CCCCC1O + COC=O (methyl formate): ΔH 57.4 kJ/mol
  broken: C-C in COC(=O)C1CCCCC1CN 392.2, O-H in O (water) 496.4
  formed: C-O in NCC1CCCCC1O 415.3, C-H in COC=O (methyl formate) 415.9

CC(=O)OCOC(=O)C(N)Cc1ccccc1 + O (water) → NO (hydroxylamine) + CC(=O)OCOC(=O)CCc1ccccc1: ΔH 168.3 kJ/mol
  broken: N-C in CC(=O)OCOC(=O)C(N)Cc1ccccc1 335.9, O-H in O (water) 496.4
  formed: N-O in NO (hydroxylamine) 265.9, C-H in CC(=O)OCOC(=O)CCc1ccccc1 398.1